## Isomers (calculated, gas phase, 298.15 K)

### C11H20Si (±0.2 kcal/mol)

| isomer | ΔH relative to the lowest isomer listed (kcal/mol) |
| --- | --- |
| C[Si](C)(C)/C=C/C=C/C1CCC1 | 0.0 |
| C[Si](C)(C)/C=C/C=C\C1CCC1 | 1.4 |
| C[Si](C)(C)/C=C\C=C\C1CCC1 | 1.7 |
| C[Si](C)(C)/C=C\C=C/C1CCC1 | 3.3 |

### C13H18N4O2S3 (±0.3 kcal/mol)

| isomer | ΔH relative to the lowest isomer listed (kcal/mol) |
| --- | --- |
| O=S(=O)([C@H]1CC[C@H]2CCC[C@@H]2NCS1)[C@H]1Sc2cnnnc21 | 0.0 |
| O=S(=O)([C@H]1CC[C@@H]2CCC[C@H]2NCS1)[C@H]1Sc2cnnnc21 | 1.6 |
| O=S(=O)([C@H]1CC[C@@H]2CCC[C@H]2NCS1)[C@@H]1Sc2cnnnc21 | 3.1 |
| O=S(=O)([C@H]1CC[C@H]2CCC[C@H]2NCS1)[C@@H]1Sc2cnnnc21 | 4.9 |

### C14H11NO2 (±0.7 kcal/mol)

| isomer | ΔH relative to the lowest isomer listed (kcal/mol) |
| --- | --- |
| N#Cc1ccc(C[C@H](C=O)c2ccco2)cc1 | 0.0 |
| N#Cc1ccc(/C=C/[C@H](O)c2ccco2)cc1 | 9.6 |
| N#Cc1ccc(CO/C=C\c2ccco2)cc1 | 15.6 |
| CC#CCC(=O)/C=C(\O)c1ccc(C#N)cc1 | 16.2 |
| N#Cc1ccc(/C=C\OCc2ccco2)cc1 | 16.7 |
| CC#CC(=O)CCC(=O)c1ccc(C#N)cc1 | 19.3 |
| C#CC/C(O)=C/C(=O)Cc1ccc(C#N)cc1 | 20.7 |
| C#C/C=C/C=C/C=C/c1ccc([N+](=O)[O-])cc1 | 101.6 |

### C12H13BrN5O2PS (±0.3 kcal/mol)

| isomer | ΔH relative to the lowest isomer listed (kcal/mol) |
| --- | --- |
| CP(C)/C(=N/c1c(OC/C=N\O)ccnc1Br)c1cnsn1 | 0.0 |
| CP(C)/C(=N/c1c(OC/C=N/O)ccnc1Br)c1cnsn1 | 0.7 |
| CP(C)/C(=N\c1c(OC/C=N\O)ccnc1Br)c1cnsn1 | 0.9 |
| CP(C)/C(=N\c1c(OC/C=N/O)ccnc1Br)c1cnsn1 | 1.3 |

### C12H14N2O2 (±0.3 kcal/mol)

| isomer | ΔH relative to the lowest isomer listed (kcal/mol) |
| --- | --- |
| CO/C(Cc1ccc(C#N)cc1)=N/CCO | 0.0 |
| CO/C(Cc1ccc(C#N)cc1)=N\CCO | 3.6 |

### C4H4N2O (±0.17 kcal/mol)

| isomer | ΔH relative to the lowest isomer listed (kcal/mol) |
| --- | --- |
| CC(=O)/N=C/C#N | 0.0 |
| CC(=O)/N=C\C#N | 0.7 |

### C8H9N3O3 (±0.6 kcal/mol)

| isomer | ΔH relative to the lowest isomer listed (kcal/mol) |
| --- | --- |
| N/C(Cc1ccc([N+](=O)[O-])cc1)=N\O | 0.0 |
| NC/C(=N\O)c1ccc([N+](=O)[O-])cc1 | 12.4 |
| N[C@H](Cc1ccc([N+](=O)[O-])cc1)N=O | 24.0 |
| Nc1ccc([C@H](C[N+](=O)[O-])N=O)cc1 | 24.4 |

### C3H7NO4 (±0.4 kcal/mol)

| isomer | ΔH relative to the lowest isomer listed (kcal/mol) |
| --- | --- |
| N[C@H](O)C(=O)OCO | 0.0 |
| O=[N+]([O-])COCCO | 80.7 |
| COCOC[N+](=O)[O-] | 85.6 |
| O=[N+]([O-])OCCCO | 97.4 |
| COCCO[N+](=O)[O-] | 108.8 |